Bond lengths and angles of c1n[nH]c2c1CCCC[C@@H]1CCOCCC[C@@H]21 (calculated, gas phase, atoms numbered as in the SMILES, hydrogens last)

| bond | length (Å) |
| --- | --- |
| C1:N2 | 1.329 |
| N2:N3 | 1.346 |
| N3:C4 | 1.355 |
| C4:C5 | 1.381 |
| C5-C6 | 1.495 |
| C6-C7 | 1.532 |
| C7-C8 | 1.531 |
| C8-C9 | 1.543 |
| C9-C10 | 1.535 |
| C10-C11 | 1.541 |
| C11-C12 | 1.525 |
| C12-O13 | 1.412 |
| O13-C14 | 1.411 |
| C14-C15 | 1.528 |
| C15-C16 | 1.534 |
| C16-C17 | 1.538 |
| C5:C1 | 1.411 |
| C17-C10 | 1.548 |
| C17-C4 | 1.495 |

| angle | value (degrees) |
| --- | --- |
| N2-C1-C5 | 112.3 |
| C1-N2-N3 | 103.8 |
| N2-N3-C4 | 113.5 |
| N3-C4-C5 | 106.0 |
| N3-C4-C17 | 124.2 |
| C5-C4-C17 | 129.7 |
| C4-C5-C6 | 126.9 |
| C4-C5-C1 | 104.4 |
| C6-C5-C1 | 128.7 |
| C5-C6-C7 | 114.4 |
| C6-C7-C8 | 115.4 |
| C7-C8-C9 | 115.4 |
| C8-C9-C10 | 115.4 |
| C9-C10-C11 | 110.3 |